Computed positions (Å), a relaxed molecule. Atoms in the order of the SMILES, hydrogens last

31
C12H16O3
C -1.721 -2.722 1.987
O -2.007 -1.486 1.355
C -1.084 -0.501 1.648
C -1.590 0.824 1.123
C -1.804 0.859 -0.392
C -0.539 0.959 -1.208
C 0.335 2.034 -1.042
C 1.488 2.144 -1.812
C 1.785 1.179 -2.769
C 0.922 0.101 -2.942
C -0.227 -0.006 -2.165
O 0.150 -0.886 1.005
C 1.266 -0.265 1.431
C 2.452 -0.687 0.621
O 1.281 0.538 2.332
H -2.549 -3.387 1.764
H -1.640 -2.591 3.069
H -0.794 -3.151 1.607
H -0.888 -0.448 2.723
H -2.537 1.015 1.628
H -0.891 1.598 1.436
H -2.428 1.725 -0.619
H -2.366 -0.023 -0.695
H 0.114 2.794 -0.304
H 2.151 2.986 -1.668
H 2.676 1.266 -3.373
H 1.144 -0.656 -3.681
H -0.889 -0.852 -2.296
H 2.493 -1.772 0.547
H 3.357 -0.299 1.075
H 2.341 -0.287 -0.387

Bonds of each atom but hydrogen, with their lengths:
C1: O2 1.417, H16 1.085, H17 1.093, H18 1.090
O2: C1 1.417, C3 1.381
C3: O2 1.381, C4 1.512, O12 1.444, H19 1.094
C4: C3 1.512, C5 1.530, H20 1.090, H21 1.089
C5: C4 1.530, C6 1.509, H22 1.091, H23 1.089
C6: C5 1.509, C7 1.395, C11 1.394
C7: C6 1.395, C8 1.391, H24 1.082
C8: C7 1.391, C9 1.391, H25 1.081
C9: C8 1.391, C10 1.392, H26 1.080
C10: C9 1.392, C11 1.391, H27 1.081
C11: C6 1.394, C10 1.391, H28 1.082
O12: C3 1.444, C13 1.346
C13: O12 1.346, C14 1.497, O15 1.207
C14: C13 1.497, H29 1.088, H30 1.084, H31 1.090
O15: C13 1.207

Double bond: C13=O15
Aromatic bonds: C6:C7, C6:C11, C7:C8, C8:C9, C9:C10, C10:C11

SMILES: CO[C@H](CCc1ccccc1)OC(C)=O